Spider of single atoms of Al, Cl and H, Al13H13Cl12, calculated

Start (Å):
H 1.20 1.55 0.02
Al -0.46 1.81 -0.04
Cl -1.59 0.79 -0.05
H -1.55 -0.86 0.05
Al -0.48 -1.82 0.05
Cl 1.23 -1.47 0.06
H 3.42 1.41 0.89
Al 4.84 2.05 1.57
Cl 6.02 2.47 0.15
H 7.18 3.02 -1.33
Al 1.36 3.42 0.82
Cl 1.94 4.95 1.59
H 2.49 6.08 0.03
Al 2.94 7.02 -1.21
Cl -1.37 3.39 1.01
H -1.95 5.00 1.48
Al -2.55 5.94 0.09
Cl -3.00 7.02 -1.32
H -3.48 1.34 0.97
Al -4.82 2.04 1.53
Cl -6.08 2.47 0.13
H -7.22 2.88 -1.26
Al -3.35 -1.38 0.89
Cl -4.97 -1.94 1.47
H -6.04 -2.53 0.14
Al -7.22 -3.11 -1.28
Cl -1.28 -3.42 0.88
H -1.96 -4.94 1.55
Al -2.42 -6.00 0.16
Cl -2.94 -7.23 -1.25
H 1.32 -3.42 1.01
Al 1.98 -4.95 1.51
Cl 2.57 -6.06 0.07
H 3.05 -7.18 -1.35
Al 3.51 -1.38 0.83
Cl 4.91 -2.01 1.53
H 6.02 -2.43 0.01
Al 7.15 -2.93 -1.33

Relaxed: Al4H4Cl6 and 3 Al3H3Cl2
Energy released: 56.6 eV, ±2%

Relaxed positions (Å):
H (0.69, 2.92, -1.55); Al (-0.53, 2.10, -1.05); Cl (-2.03, 1.33, -2.34); H (-0.37, -1.46, -2.81); Al (-0.98, -1.41, -1.38); Cl (0.21, 0.16, -0.13); H (5.82, 2.64, 0.88); Al (5.82, 1.95, 2.45); Cl (5.07, 4.22, -1.50); H (4.54, 1.11, -1.00); Al (2.58, 2.23, 1.94); Cl (4.17, 3.44, 3.14); H (3.20, 2.92, 0.48); Al (4.63, 2.53, -0.33); Cl (-1.55, 3.09, 0.64); H (-4.25, 4.08, 1.65); Al (-3.90, 3.33, 0.32); Cl (-4.11, 4.33, -1.51); H (-4.17, -0.37, -0.85); Al (-4.53, 0.84, 0.29); Cl (-6.55, -0.04, 0.74); H (-6.22, -1.58, -1.93); Al (-3.24, -1.67, -0.12); Cl (-3.25, -0.38, 1.77); H (-4.77, -2.54, 0.15); Al (-6.32, -2.07, -0.42); Cl (-0.01, -3.29, -0.33); H (-1.94, -4.72, 1.70); Al (-2.07, -4.08, 0.28); Cl (-2.84, -5.13, -1.38); H (1.94, -1.63, 1.46); Al (1.68, -2.76, 3.04); Cl (3.55, -3.97, 1.53); H (2.92, -2.16, -1.10); Al (4.07, 0.10, 2.14); Cl (3.67, -1.27, 3.82); H (4.33, -1.08, 0.91); Al (3.12, -2.15, 0.44)

Heated to 2200 K, 1.5 ps at each temperature: Al2H2Cl3, Al2H2Cl2, Al2HCl3, Al2H2Cl, AlH3 and 4 other small pieces